# Calculated tautomeric equilibria (gas phase, 298.15 K, from a machine-learned potential, ±1.9 kJ/mol)

tautomer A	tautomer B	ΔH (A to B) (kJ/mol)	ΔG (A to B) (kJ/mol)
CCc1nccc(C(C)(C)C)n1	CC=C1N=C(C(C)(C)C)C=CN1	98	95
CCc1nccc(C(C)(C)C)n1	CC=C1N=CC=C(C(C)(C)C)N1	102	99
CCc1nccc(F)n1	CC=C1N=C(F)C=CN1	89	86
CCc1nccc(F)n1	CC=C1N=CC=C(F)N1	116	113
CCc1nccc(OC)n1	CC=C1N=CC=C(OC)N1	116	114
CCc1nccc(OC)n1	CC=C1N=C(OC)C=CN1	87	85
CCc1nccc(SC)n1	CC=C1N=CC=C(SC)N1	113	109
CCc1nccc(SC)n1	CC=C1N=C(SC)C=CN1	88	86
CN(C)c1ccnc(Cc2ccccc2)n1	CN(C)C1=NC(=Cc2ccccc2)NC=C1	79	78
CN(C)c1ccnc(Cc2ccccc2)n1	CN(C)C1=CC=NC(=Cc2ccccc2)N1	99	100
CN(C)c1ccnc(N)n1	CN(C)c1ccnc(=N)[nH]1	88	88
CN(C)c1ccnc(N)n1	CN(C)c1cc[nH]c(=N)n1	63	62
CN(C)c1ccnc(O)n1	CN(C)c1cc[nH]c(=O)n1	3	1
CN(C)c1ccnc(O)n1	CN(C)c1ccnc(=O)[nH]1	32	32
COC(=O)c1ccnc(C(C)=O)n1	C=C(O)c1nccc(C(=O)OC)n1	14	18